**Conformers (computed, isolated molecules, atoms numbered as in the SMILES, hydrogens last, from a machine-learned potential, ±0.1 kcal/mol)**

**Clc1ccc([C@@H]2C=CCC[C@@H]2Br)cc1**

conformer  shape              ΔE (kcal/mol)
1          C4-C5-C6-C7 38°    0.00
2          C4-C5-C6-C7 -148°  0.08
3          C4-C5-C6-C7 136°   3.17

**Clc1ccc([C@@H]2C=CCC[C@H]2Br)cc1**

conformer  shape              ΔE (kcal/mol)
1          C4-C5-C6-C7 51°    0.00
2          C4-C5-C6-C7 -154°  0.14

**Clc1ccc([C@@H]2CCC=C[C@@H]2C2CC2)cc1**

conformer  shape                                   ΔE (kcal/mol)
1          C4-C5-C6-C7 30°; C10-C11-C12-C13 148°   0.00
2          C4-C5-C6-C7 30°; C10-C11-C12-C13 33°    0.73
3          C4-C5-C6-C7 -98°; C10-C11-C12-C13 153°  0.77
4          C4-C5-C6-C7 -95°; C10-C11-C12-C13 49°   2.52

**Clc1ccc([C@@H]2CCC=C[C@H]2C2CC2)cc1**

conformer  shape                                     ΔE (kcal/mol)
1          C4-C5-C6-C7 -123°; C10-C11-C12-C13 -150°  0.00
2          C4-C5-C6-C7 -81°; C10-C11-C12-C13 -153°   1.23
3          C4-C5-C6-C7 99°; C10-C11-C12-C13 -34°     2.28

**FC(F)(F)[C@@H]1C=CCCC1**

conformer  shape            ΔE (kcal/mol)
1          F1-C2-C5-C6 62°  0.00
2          F1-C2-C5-C6 65°  0.67

19
FC(F)(F)[C@@H]1C=CCCC1 conformer 1, 0.00 kcal/mol
F -2.36 0.69 1.19
C -1.20 0.66 1.85
F -1.05 1.87 2.42
F -1.33 -0.22 2.85
C -0.03 0.32 0.95
C 0.13 1.36 -0.12
C 0.43 1.05 -1.39
C 0.67 -0.35 -1.86
C 0.87 -1.32 -0.70
C -0.19 -1.08 0.37
H 0.84 0.35 1.62
H -0.01 2.39 0.16
H 0.51 1.85 -2.11
H -0.19 -0.67 -2.47
H 1.53 -0.37 -2.53
H 0.83 -2.35 -1.05
H 1.86 -1.16 -0.27
H -1.18 -1.18 -0.07
H -0.11 -1.82 1.17

19
FC(F)(F)[C@@H]1C=CCCC1 conformer 2, 0.67 kcal/mol
F 0.96 1.35 1.68
C -0.05 1.88 0.98
F 0.42 2.99 0.40
F -0.98 2.28 1.87
C -0.64 0.93 -0.04
C -1.28 -0.25 0.64
C -0.86 -1.50 0.48
C 0.33 -1.89 -0.35
C 1.22 -0.69 -0.65
C 0.38 0.50 -1.10
H -1.42 1.52 -0.52
H -2.14 -0.05 1.27
H -1.40 -2.30 0.97
H -0.02 -2.34 -1.28
H 0.90 -2.66 0.17
H 1.94 -0.94 -1.42
H 1.79 -0.43 0.25
H -0.17 0.23 -1.99
H 1.02 1.35 -1.36

**FC(F)(F)[C@@H]1C=CCC[C@H]1S**

conformer  shape                                    ΔE (kcal/mol)
1          F1-C2-C5-C6 64°; C9-C10-S11-H20 71°      0.00
2          F1-C2-C5-C6 -174°; C9-C10-S11-H20 -169°  0.92
3          F1-C2-C5-C6 64°; C9-C10-S11-H20 -175°    0.94
4          F1-C2-C5-C6 61°; C9-C10-S11-H20 42°      1.95